Computed tautomers (gas phase, 298.15 K, machine-learned potential, ±1.9 kJ/mol)

tautomer A,tautomer B,ΔH (A to B) (kJ/mol),ΔG (A to B) (kJ/mol)
CC(C)(C)c1cc(N)[nH]n1,CC(C)(C)c1cc(N)n[nH]1,-10,-8
CC(C)(C)C1=NNC(=N)C1,CC(C)(C)c1cc(N)n[nH]1,-55,-55
CC(C)(C)C1=NN=C(N)C1,CC(C)(C)c1cc(N)n[nH]1,-55,-55
CC(C)(C)c1cc(=N)[nH][nH]1,CC(C)(C)c1cc(N)n[nH]1,-85,-87